**Computed conformers (gas phase, atoms numbered as in the SMILES, hydrogens last, ±0.004 eV)**

**c1cncc(SC[C@H]2C[C@@H]2OC[C@@H]2CCCCCNC2)c1**

| conformer | shape | relative energy (eV) |
| --- | --- | --- |
| 1 | C4-C5-S6-C7 -8°; C5-S6-C7-C8 84°; S6-C7-C8-C9 177°; C9-C10-O11-C12 -160°; C10-O11-C12-C13 82° | 0.000 |
| 2 | C4-C5-S6-C7 -77°; C5-S6-C7-C8 178°; S6-C7-C8-C9 -151°; C9-C10-O11-C12 -140°; C10-O11-C12-C13 -59° | 0.050 |
| 3 | C4-C5-S6-C7 88°; C5-S6-C7-C8 78°; S6-C7-C8-C9 -155°; C9-C10-O11-C12 90°; C10-O11-C12-C13 94° | 0.082 |
| 4 | C4-C5-S6-C7 -115°; C5-S6-C7-C8 172°; S6-C7-C8-C9 78°; C9-C10-O11-C12 82°; C10-O11-C12-C13 177° | 0.128 |
| 5 | C4-C5-S6-C7 81°; C5-S6-C7-C8 -177°; S6-C7-C8-C9 -49°; C9-C10-O11-C12 -140°; C10-O11-C12-C13 -53° | 0.175 |

**C(=C/[C@H]1CCCCCS1)/[C@H]1Cc2occc2N1**

| conformer | shape | relative energy (eV) |
| --- | --- | --- |
| 1 | C1-C2-C3-C4 132°; C2-C1-C10-C11 -65° | 0.000 |
| 2 | C1-C2-C3-C4 155°; C2-C1-C10-C11 108° | 0.032 |
| 3 | C1-C2-C3-C4 156°; C2-C1-C10-C11 -129° | 0.067 |
| 4 | C1-C2-C3-C4 134°; C2-C1-C10-C11 -64° | 0.081 |

**C(=C/[C@@H]1CCCCCS1)/[C@H]1Cc2occc2N1**

| conformer | shape | relative energy (eV) |
| --- | --- | --- |
| 1 | C1-C2-C3-C4 -127°; C2-C1-C10-C11 -59° | 0.000 |
| 2 | C1-C2-C3-C4 -165°; C2-C1-C10-C11 141° | 0.001 |
| 3 | C1-C2-C3-C4 -119°; C2-C1-C10-C11 137° | 0.010 |
| 4 | C1-C2-C3-C4 -128°; C2-C1-C10-C11 151° | 0.018 |
| 5 | C1-C2-C3-C4 -113°; C2-C1-C10-C11 -71° | 0.023 |

**C(=C\[C@H]1CCCCCS1)/[C@H]1Cc2occc2N1**

| conformer | shape | relative energy (eV) |
| --- | --- | --- |
| 1 | C1-C2-C3-C4 0°; C2-C1-C10-C11 122° | 0.000 |
| 2 | C1-C2-C3-C4 128°; C2-C1-C10-C11 -112° | 0.018 |
| 3 | C1-C2-C3-C4 -14°; C2-C1-C10-C11 115° | 0.021 |
| 4 | C1-C2-C3-C4 -112°; C2-C1-C10-C11 -114° | 0.038 |
| 5 | C1-C2-C3-C4 -16°; C2-C1-C10-C11 -116° | 0.048 |

**C(=C\[C@@H]1CCCCCS1)/[C@H]1Cc2occc2N1**

| conformer | shape | relative energy (eV) |
| --- | --- | --- |
| 1 | C1-C2-C3-C4 -2°; C2-C1-C10-C11 117° | 0.000 |
| 2 | C1-C2-C3-C4 -116°; C2-C1-C10-C11 128° | 0.015 |
| 3 | C1-C2-C3-C4 -125°; C2-C1-C10-C11 127° | 0.042 |
| 4 | C1-C2-C3-C4 11°; C2-C1-C10-C11 -111° | 0.045 |
| 5 | C1-C2-C3-C4 -128°; C2-C1-C10-C11 117° | 0.062 |

**CS(=O)(=O)CC(=C=O)C1CC1**

| conformer | shape | relative energy (eV) |
| --- | --- | --- |
| 1 | C1-S2-C5-C6 65°; S2-C5-C6-C7 -105°; C5-C6-C9-C10 146° | 0.000 |
| 2 | C1-S2-C5-C6 65°; S2-C5-C6-C7 -88°; C5-C6-C9-C10 -150° | 0.048 |
| 3 | C1-S2-C5-C6 175°; S2-C5-C6-C7 94°; C5-C6-C9-C10 -145° | 0.049 |
| 4 | C1-S2-C5-C6 56°; S2-C5-C6-C7 78°; C5-C6-C9-C10 -72° | 0.058 |
| 5 | C1-S2-C5-C6 178°; S2-C5-C6-C7 -69°; C5-C6-C9-C10 -141° | 0.059 |